**Bonds broken and formed, calculated (gas phase, 298.15 K, bond dissociation enthalpies in kcal/mol, ±0.5 kcal/mol)**

CN(C)c1cnc[nH]1 + C (methane) -> CC (ethane) + CNc1cnc[nH]1; broken C-N in CN(C)c1cnc[nH]1 61.9, C-H in C (methane) 104.7; formed C-C in CC (ethane) 90.0, N-H in CNc1cnc[nH]1 78.5; ΔH 166.6 - 168.5 = -1.9 kcal/mol

CCCC=CC#N + OO (hydrogen peroxide) -> CCCC(O)=CC#N + O (water); broken C-H in CCCC=CC#N 109.6, O-O in OO (hydrogen peroxide) 50.1; formed C-O in CCCC(O)=CC#N 114.3, H-O in O (water) 118.6; ΔH 159.7 - 232.9 = -73.2 kcal/mol